Computed electron affinities of radicals (isolated molecules, 298.15 K, from a machine-learned potential, ±0.6 kcal/mol)

| radical | anion | electron affinity (kcal/mol) |
| --- | --- | --- |
| CS[CH]C(=O)c1cccc(C(C)C)c1 | CS[CH-]C(=O)c1cccc(C(C)C)c1 | 46.1 |
| CS[CH]C(=O)c1cccc(C(N)=O)c1 | CS[CH-]C(=O)c1cccc(C(N)=O)c1 | 52.7 |
| CS[CH]C(=O)c1cccc(C=O)c1 | CS[CH-]C(=O)c1cccc(C=O)c1 | 52.7 |
| CSCC(=O)c1cccc(C([NH])=O)c1 | CSCC(=O)c1cccc(C([NH-])=O)c1 | 76.6 |